Reaction thermochemistry (calculated, isolated molecules, 298.15 K, ±0.6 kcal/mol)

reaction                                                                           type                                                ΔH (kcal/mol)
CC(=O)CC(=O)CCN + hydroxylamine (NO) -> CC(=O)CC(CCN)=NO + water (O)               oxime formation                                     -11.2
CC(=O)CC(=O)CCN + hydrogen ([H][H]) -> CC(O)CC(=O)CCN                              hydrogenation of the C=O bond                       -15.7
CC(=O)CC(=O)CCN + water (O) -> CC(=O)CC(O)(O)CCN                                   hydration of the carbonyl group                     -10.5
CC(=O)CC(=O)CCN + chlorine (ClCl) -> CC(=O)CC(=O)C(Cl)CN + hydrogen chloride (Cl)  chlorination of a saturated carbon                  -27.8
CC(=O)CC(=O)CCN + methanol (CO) -> COC(C)(O)CC(=O)CCN                              addition of methanol to the carbonyl group          -10.2
CC(=O)CC(=O)CCN + hydroxylamine (NO) -> CC(CC(=O)CCN)=NO + water (O)               oxime formation                                     -11.3
CC(=O)CC(=O)CCN + methylamine (CN) -> CN=C(CCN)CC(C)=O + water (O)                 imine formation with methylamine                    0.5
CC(=O)CC(=O)CCN + hydrogen ([H][H]) -> CC(=O)CC(O)CCN                              hydrogenation of the C=O bond                       -16.7
CC(=O)CC(=O)CCO + methylamine (CN) -> CN=C(C)CC(=O)CCO + water (O)                 imine formation with methylamine                    -2.4
CC(=O)CC(=O)CCO + methylamine (CN) -> CN=C(CCO)CC(C)=O + water (O)                 imine formation with methylamine                    -1.2
CC(=O)CC(=O)CCO + hydrogen ([H][H]) -> CC(=O)CC(O)CCO                              hydrogenation of the C=O bond                       -17.4
CC(=O)CC(=O)CCO + hydrogen cyanide (C#N) -> CC(=O)CC(O)(C#N)CCO                    addition of hydrogen cyanide to the carbonyl group  -11.8
CC(=O)CC(=O)CCO -> C=CC(=O)CC(C)=O + water (O)                                     loss of water                                       9.8
CC(=O)CC(=O)CCO + water (O) -> CC(O)(O)CC(=O)CCO                                   hydration of the carbonyl group                     -8.8
CC(=O)CC(=O)CCO + hydrogen ([H][H]) -> CC(O)CC(=O)CCO                              hydrogenation of the C=O bond                       -16.9
CC(=O)CC(=O)CCO -> CC(=O)CC(=O)CC=O + hydrogen ([H][H])                            loss of hydrogen from the alcohol                   19.6
CC(=O)CC(C)C + methylamine (CN) -> CN=C(C)CC(C)C + water (O)                       imine formation with methylamine                    0.5
CC(=O)CC(C)C + methane (C) -> acetone (CC(C)=O) + isobutane (CC(C)C)               exchange of groups with methane                     2.6
CC(=O)CC(C)C + hydroxylamine (NO) -> CC(CC(C)C)=NO + water (O)                     oxime formation                                     -10.8
CC(=O)CC(C)C + hydrogen cyanide (C#N) -> CC(C)CC(C)(O)C#N                          addition of hydrogen cyanide to the carbonyl group  -8.9
CC(=O)CC(C)C + chlorine (ClCl) -> CC(C)CC(=O)CCl + hydrogen chloride (Cl)          chlorination of a saturated carbon                  -25.1
CC(=O)CC(C)C + hydrogen ([H][H]) -> CC(C)CC(C)O                                    hydrogenation of the C=O bond                       -12.9
CC(=O)CC(C)C + chlorine (ClCl) -> CC(=O)CC(C)(C)Cl + hydrogen chloride (Cl)        chlorination of a saturated carbon                  -32.4
CC(=O)CC(C)C + methanol (CO) -> COC(C)(O)CC(C)C                                    addition of methanol to the carbonyl group          -6.7
CC(=O)CC(F)F + methane (C) -> 2-butanone (CCC(C)=O) + FCF                          exchange of groups with methane                     7.3
CC(=O)CC(F)F + water (O) -> CC(O)(O)CC(F)F                                         hydration of the carbonyl group                     -7.2
CC(=O)CC(F)F + methanol (CO) -> COC(C)(O)CC(F)F                                    addition of methanol to the carbonyl group          -10.7
CC(=O)CC(F)F + hydrogen ([H][H]) -> CC(O)CC(F)F                                    hydrogenation of the C=O bond                       -15.7
CC(=O)CC(F)F + hydrogen cyanide (C#N) -> CC(O)(C#N)CC(F)F                          addition of hydrogen cyanide to the carbonyl group  -9.2
CC(=O)CC(F)F + methylamine (CN) -> CN=C(C)CC(F)F + water (O)                       imine formation with methylamine                    -0.7
CC(=O)CC(F)F + chlorine (ClCl) -> CC(=O)C(Cl)C(F)F + hydrogen chloride (Cl)        chlorination of a saturated carbon                  -24.2
CC(=O)CC(F)F + methane (C) -> acetaldehyde (CC=O) + CCC(F)F                        exchange of groups with methane                     7.4